# Computed geometry and vibrations (gas phase, Å, at the energy minimum)

## C=C(C)[C@@H]1NCC[C@@H]2CC[C@@H](OC)[C@]2(NC(C)=O)CN1, C15H27N3O2

Harmonic vibrations (cm^-1): 36, 47, 54, 62, 72, 86, 92, 98, 128, 147, 165, 181, 191, 204, 209, 233, 246, 269, 301, 312, 343, 356, 375, 393, 414, 455, 479, 488, 508, 532, 548, 557, 579, 630, 646, 666, 690, 708, 734, 770, 775, 804, 845, 873, 890, 916, 925, 927, 960, 984, 991, 1007, 1017, 1026, 1036, 1043, 1051, 1060, 1070, 1076, 1091, 1111, 1138, 1152, 1166, 1182, 1188, 1193, 1204, 1216, 1228, 1250, 1259, 1282, 1304, 1307, 1312, 1327, 1334, 1337, 1358, 1360, 1375, 1390, 1392, 1400, 1403, 1407, 1408, 1411, 1464, 1475, 1479, 1482, 1482, 1483, 1485, 1490, 1496, 1501, 1502, 1507, 1511, 1512, 1518, 1553, 1705, 1733, 3000, 3006, 3016, 3025, 3035, 3043, 3054, 3054, 3056, 3064, 3065, 3068, 3075, 3087, 3095, 3102, 3114, 3125, 3126, 3132, 3137, 3143, 3147, 3223, 3533, 3559, 3611
Zero-point energy: 1099.6 kJ/mol
Entropy at 298.15 K (vibrations below 60 cm^-1 counted as 60): 627.8 J/(mol K)
Rotational constants (GHz): 0.505, 0.256, 0.223

47
C=C(C)[C@@H]1NCC[C@@H]2CC[C@@H](OC)[C@]2(NC(C)=O)CN1 C15H27N3O2
H 2.3727 -0.6652 1.8732
N -1.1644 0.0452 -1.4355
C -3.1014 -0.5606 0.8115
H -1.5552 -2.0656 1.0945
C 0.5173 -1.2067 -0.1286
H 1.0744 1.9017 2.4170
H -4.0694 -2.9514 -0.0975
H -1.7106 -0.6041 -1.9773
H -3.8960 -0.5423 0.0655
C 4.6683 0.1729 0.1631
O -2.2570 -2.2359 -0.8166
H 0.6673 -1.6466 0.8585
H 1.4750 1.4821 0.1675
C -0.9741 0.6718 0.9623
O -0.0095 2.0120 -1.5569
H 5.5892 0.5310 -0.2925
H 1.6926 -0.2329 -1.4814
H -3.5208 -0.9766 1.7264
C -0.3487 0.3086 2.3183
N 1.7310 -0.5215 -0.5121
H 4.4890 -0.8527 -0.1614
H 4.7958 0.1587 1.2459
H -0.4615 1.5909 -4.1195
H 4.5798 2.4439 -1.3687
H 0.3820 -2.0420 -0.8188
H 2.7544 2.7320 -1.2146
C -0.7470 1.1753 -2.0572
C 3.6229 2.1343 -0.9693
C -3.1070 -3.3083 -0.4713
C 3.5101 1.0461 -0.2055
C -1.2916 1.3618 -3.4560
H -0.5237 1.5950 0.6089
N 2.1685 0.3102 1.7119
C -1.9367 -1.4202 0.2948
C 2.1453 0.6311 0.3000
H 1.3561 0.6226 3.5744
H -0.9515 0.7789 3.1006
C -0.8118 -0.4383 -0.0995
H -2.8270 1.5121 0.2427
H -1.8304 0.4945 -3.8312
H -1.9592 2.2214 -3.4509
H -0.3978 -0.7669 2.5123
H -2.6431 -3.9389 0.2926
H -2.8111 1.2817 1.9817
H -3.2676 -3.8939 -1.3715
C -2.5022 0.8396 1.0358
C 1.0847 0.8153 2.5346

## C=C(C)[C@@H]1NCC[C@H]2CC[C@@H](OC)[C@@]2(NC(C)=O)CN1, C15H27N3O2

Harmonic vibrations (cm^-1): 37, 44, 51, 59, 73, 87, 108, 115, 132, 142, 170, 177, 190, 215, 228, 253, 253, 279, 288, 318, 359, 366, 382, 389, 412, 440, 449, 460, 476, 523, 544, 561, 610, 620, 635, 659, 690, 717, 738, 769, 798, 833, 848, 873, 915, 921, 932, 941, 947, 964, 982, 993, 1015, 1016, 1026, 1048, 1050, 1059, 1062, 1072, 1077, 1131, 1139, 1142, 1152, 1153, 1180, 1189, 1207, 1212, 1226, 1240, 1257, 1270, 1273, 1288, 1300, 1325, 1328, 1336, 1351, 1362, 1377, 1391, 1397, 1399, 1405, 1408, 1411, 1424, 1440, 1468, 1479, 1480, 1484, 1485, 1491, 1494, 1496, 1497, 1503, 1509, 1509, 1517, 1523, 1538, 1702, 1729, 2938, 3014, 3016, 3031, 3032, 3038, 3051, 3055, 3061, 3066, 3071, 3074, 3087, 3089, 3097, 3099, 3119, 3124, 3131, 3137, 3138, 3147, 3149, 3239, 3548, 3561, 3637
Zero-point energy: 1099.1 kJ/mol
Entropy at 298.15 K (vibrations below 60 cm^-1 counted as 60): 624.4 J/(mol K)
Rotational constants (GHz): 0.478, 0.251, 0.217

47
C=C(C)[C@@H]1NCC[C@H]2CC[C@@H](OC)[C@@]2(NC(C)=O)CN1 C15H27N3O2
O 0.3426 -3.2147 -1.3757
C -0.9228 2.9967 -1.8838
H -1.6028 4.8834 -2.6491
C -0.7509 -0.4982 -0.4539
C 0.3215 3.1430 -2.3434
H -1.9686 -2.9375 0.0827
H -2.2770 1.6109 0.7467
C -2.0069 -3.0598 1.1655
H 0.6010 1.4834 2.8064
H -0.6619 3.1022 1.9066
H 0.2961 -1.3235 3.4447
C -1.9900 4.0249 -2.1048
N -0.3966 0.7093 -1.1931
H 1.7083 0.8019 0.5449
C 0.9723 -1.7017 2.6782
C 0.4382 -0.9556 0.3844
H 0.3785 -3.0301 1.0407
H 2.2513 -2.6357 -3.2569
C 1.9253 -0.6002 2.2186
N -1.5843 2.1957 0.3040
H 2.2763 0.0273 3.0369
H -2.3895 4.3583 -1.1476
H 0.3915 2.7659 0.5477
H -3.0314 -2.9588 1.5134
O -1.2467 -2.0732 1.8410
C -1.3612 1.7946 -1.0710
C 1.3526 -2.5264 -1.3342
H -0.2492 0.5028 -2.1709
C 1.0882 0.1838 1.1991
H -0.7665 0.5370 2.2816
N 1.4919 -1.4664 -0.5003
H 2.7942 -3.8664 -2.1259
C 2.5402 -2.8140 -2.2228
H 2.3174 -0.9034 -0.6027
H -2.8216 3.6021 -2.6719
H -1.6397 -4.0601 1.4091
H 0.6002 4.0228 -2.9075
H 3.4115 -2.2074 -1.9856
H -1.0513 -1.3055 -1.1203
C -0.4118 2.3486 1.1569
H -1.5859 -0.3012 0.2154
C 0.0911 1.1082 1.9145
H -2.3554 1.5005 -1.4418
H 2.8033 -1.0350 1.7385
C 0.1158 -2.0556 1.4519
H 1.0806 2.3983 -2.1549
H 1.4821 -2.5712 3.0884

## C=C(C)[C@@H]1NCC[C@H]2CC[C@@H](OC)[C@]2(NC(C)=O)CN1, C15H27N3O2

Harmonic vibrations (cm^-1): 37, 63, 70, 81, 91, 106, 126, 136, 141, 172, 183, 198, 203, 218, 235, 256, 266, 276, 316, 338, 355, 371, 373, 408, 419, 456, 472, 504, 512, 516, 550, 591, 596, 622, 628, 643, 701, 737, 753, 798, 807, 860, 873, 895, 898, 911, 934, 938, 961, 975, 982, 998, 1006, 1018, 1022, 1035, 1045, 1062, 1071, 1084, 1093, 1106, 1119, 1144, 1146, 1175, 1185, 1186, 1197, 1214, 1227, 1232, 1255, 1268, 1283, 1295, 1319, 1327, 1337, 1339, 1349, 1363, 1375, 1380, 1393, 1403, 1407, 1410, 1415, 1416, 1447, 1463, 1476, 1478, 1484, 1485, 1491, 1493, 1496, 1497, 1499, 1501, 1502, 1514, 1523, 1568, 1697, 1733, 2929, 2992, 3012, 3021, 3026, 3030, 3032, 3034, 3049, 3049, 3054, 3064, 3066, 3067, 3082, 3083, 3099, 3106, 3125, 3129, 3131, 3147, 3153, 3237, 3488, 3546, 3568
Zero-point energy: 1100.1 kJ/mol
Entropy at 298.15 K (vibrations below 60 cm^-1 counted as 60): 605.6 J/(mol K)
Rotational constants (GHz): 0.578, 0.251, 0.214

47
C=C(C)[C@@H]1NCC[C@H]2CC[C@@H](OC)[C@]2(NC(C)=O)CN1 C15H27N3O2
C 1.2658 -2.5228 3.2876
N 0.3992 -1.6562 0.7584
H -3.8688 0.3451 0.3605
H 3.1106 1.9264 -2.2666
H 1.8404 0.8555 2.2448
H 0.5824 -2.6438 0.8518
H -1.7881 2.1370 -4.4801
C 2.0139 -1.6728 2.5797
C -0.6824 -0.0169 -0.8030
C 3.4190 -1.3294 2.9787
C 1.5007 -0.9388 1.3546
H -3.0371 1.5926 -0.5826
H 1.8224 3.1274 -2.3527
H -2.6908 0.6149 -4.3601
C -2.9875 -0.3333 -1.5415
C 0.0393 -1.3652 -0.6293
H -0.0349 1.2822 3.2433
C -1.7573 1.1218 -4.0932
C -1.6929 0.1835 0.3768
H -3.0996 -1.3859 -1.2673
H 0.2531 -2.7661 3.0006
O 1.1023 0.4530 -2.9529
C -0.1827 0.5782 2.4231
H 2.3489 2.5371 -0.7738
C -1.5844 -0.0552 -2.0765
H -2.1803 1.2655 2.1390
H 0.8959 -1.3883 -1.3106
H 4.1222 -1.6219 2.1972
O -1.5968 1.2165 -2.6959
H -1.8209 -0.8102 0.8141
C 1.1509 1.1544 -1.9516
H 3.6988 -1.8295 3.9029
H -3.7452 -0.0902 -2.2850
H -0.4864 -0.3744 2.8643
H -1.0142 2.0923 1.1296
H 3.5426 -0.2544 3.1279
H -0.9125 0.5896 -4.5360
C -3.0190 0.5404 -0.2935
C -1.2934 1.1094 1.5179
H 0.6655 1.3498 -0.0097
H -0.6479 -2.1597 -0.9305
H 2.3413 -0.8170 0.6527
N 1.0926 0.4401 1.7070
H -1.2157 -0.8019 -2.7829
C 2.1799 2.2525 -1.8112
N 0.2906 1.0600 -0.9049
H 1.6601 -2.9913 4.1791

## C=C(C)c1cc(C(N)=O)c2c(c1N/C=N\O)CCC[C@@H]2F, C15H18FN3O2

Harmonic vibrations (cm^-1): 34, 48, 56, 64, 84, 98, 109, 134, 136, 157, 168, 191, 207, 237, 254, 268, 297, 313, 339, 343, 352, 367, 382, 420, 447, 478, 496, 510, 523, 547, 564, 594, 606, 626, 650, 653, 688, 712, 733, 777, 794, 810, 846, 869, 884, 906, 918, 923, 930, 936, 944, 959, 994, 1026, 1033, 1076, 1090, 1101, 1115, 1118, 1186, 1205, 1221, 1237, 1250, 1283, 1293, 1307, 1326, 1336, 1345, 1364, 1376, 1388, 1393, 1397, 1414, 1416, 1442, 1446, 1476, 1484, 1486, 1498, 1504, 1507, 1524, 1608, 1639, 1641, 1686, 1723, 1740, 3010, 3039, 3041, 3045, 3060, 3101, 3106, 3107, 3107, 3134, 3144, 3206, 3236, 3240, 3585, 3628, 3725, 3864
Zero-point energy: 834.1 kJ/mol
Entropy at 298.15 K (vibrations below 60 cm^-1 counted as 60): 609.2 J/(mol K)
Rotational constants (GHz): 0.429, 0.237, 0.164

39
C=C(C)c1cc(C(N)=O)c2c(c1N/C=N\O)CCC[C@@H]2F C15H18FN3O2
H 1.3008 2.3681 -2.0761
F -1.1996 -3.0291 1.9299
H -0.3488 1.3657 -5.4216
C -0.7509 -3.2281 -0.9316
C 0.2168 1.4931 0.3426
C -0.1549 -0.8337 -0.3088
H 1.2120 4.7921 0.3174
O -0.4321 1.1605 -4.4894
H -1.3233 3.1373 -1.4339
H -0.7037 0.2682 -2.5953
H 0.6893 1.7714 2.4094
C 0.4602 1.0493 1.6390
C -0.4529 -1.8179 -1.4178
C 0.0555 -2.7146 1.3451
C 0.0701 -1.2462 1.0094
H -0.7049 -3.9223 -1.7695
O 1.5149 0.0869 4.0405
H -0.9784 4.6309 -0.5522
H 1.2594 -3.5278 -0.2031
N -0.2048 0.8942 -1.9865
H -1.3080 -1.4671 -2.0013
C 0.6836 -0.5711 3.4383
C 0.5928 1.7893 -2.6476
H 2.1388 3.2817 0.8554
N -0.0326 -1.5513 4.0438
H -1.7620 -3.2758 -0.5256
H -1.9051 3.3287 0.2091
C -0.0489 0.5304 -0.6420
N 0.5567 2.0022 -3.9113
H -0.8095 -2.0008 3.5939
C 0.1959 2.9602 0.0931
C -1.0715 3.5512 -0.4585
H 0.1063 -1.6658 5.0312
C 0.3902 -0.2918 1.9900
H 0.7939 -2.9309 2.1140
H 0.3998 -1.8335 -2.1045
C 1.2403 3.7183 0.4412
H 0.0836 -4.6506 0.4792
C 0.2309 -3.6213 0.1544

## C=C(C)c1cc(CC(=O)[C@@H]2CC[C@@H](O)[C@@H](S)C2)cc(C(=O)O)c1, C18H22O4S

Harmonic vibrations (cm^-1): 8, 13, 19, 35, 48, 64, 92, 96, 115, 138, 153, 176, 182, 192, 205, 226, 230, 242, 288, 316, 323, 327, 336, 361, 399, 404, 416, 436, 454, 484, 510, 526, 540, 548, 560, 592, 616, 650, 653, 672, 686, 724, 748, 764, 788, 815, 840, 863, 878, 892, 906, 919, 922, 941, 944, 950, 955, 971, 981, 994, 1015, 1024, 1026, 1053, 1068, 1084, 1099, 1127, 1135, 1149, 1152, 1177, 1194, 1211, 1226, 1244, 1257, 1267, 1285, 1292, 1303, 1317, 1336, 1343, 1350, 1360, 1374, 1395, 1396, 1401, 1415, 1424, 1432, 1446, 1476, 1477, 1479, 1485, 1492, 1494, 1497, 1506, 1640, 1650, 1684, 1759, 1798, 2690, 3022, 3029, 3033, 3041, 3046, 3050, 3063, 3091, 3093, 3095, 3102, 3104, 3125, 3133, 3155, 3185, 3207, 3214, 3244, 3779, 3796
Zero-point energy: 970.4 kJ/mol
Entropy at 298.15 K (vibrations below 60 cm^-1 counted as 60): 662.5 J/(mol K)
Rotational constants (GHz): 0.344, 0.119, 0.103

45
C=C(C)c1cc(CC(=O)[C@@H]2CC[C@@H](O)[C@@H](S)C2)cc(C(=O)O)c1 C18H22O4S
H -1.3497 4.0112 0.0243
C -0.4676 -1.7326 -1.3727
O 4.3609 -3.0174 -1.6972
C 3.7443 -1.9895 -1.8218
O 4.3440 -0.8170 -2.1065
C -0.1626 -5.4161 -1.2693
C -0.6217 -4.1974 -0.9595
C -0.6416 1.3889 0.7155
H -2.3917 -4.9915 -0.0567
H -0.8809 5.0661 2.1567
C -0.4578 0.7622 -1.7766
C -2.0058 2.0972 0.7869
C 0.2436 1.7989 1.8948
H 0.7855 -5.5649 -1.7649
H -1.9122 -3.4086 0.5720
H -2.6710 -3.5383 -1.0088
H 5.2872 -1.0105 -2.1706
H -2.5385 1.7227 1.6610
H -2.8248 4.0825 0.9851
H 0.8562 2.7596 4.3390
H 1.2446 1.3840 1.7787
C 0.0009 1.6499 -0.6307
O 0.8574 2.4909 -0.8057
H -1.5368 0.6141 -1.7346
C 2.2707 -1.8651 -1.6844
C 1.5512 -3.0188 -1.3943
H 2.0973 -3.9417 -1.2664
C 0.2431 -0.5714 -1.6683
O -1.7673 3.5738 3.2737
S 1.3413 3.7236 3.5462
H -1.5407 -1.6645 -1.2523
C 0.3446 3.3100 2.0801
C 1.6244 -0.6390 -1.8253
H -0.1913 1.3682 2.7999
C 0.1644 -2.9749 -1.2473
H 2.1930 0.2549 -2.0392
H -2.6102 1.8529 -0.0885
H -1.2762 3.8738 4.0445
H 0.9010 3.7368 1.2462
C -1.0273 3.9823 2.1327
H -0.7450 -6.2972 -1.0406
H -0.8163 0.3103 0.7706
C -1.8468 3.6077 0.9092
C -1.9731 -4.0248 -0.3257
H -0.1988 1.2593 -2.7095

## C=C(C)c1cc(CC(=O)[C@@H]2CC[C@@H](O)[C@H](S)C2)cc(C(=O)O)c1, C18H22O4S

Harmonic vibrations (cm^-1): 14, 20, 29, 37, 50, 61, 75, 105, 124, 135, 144, 179, 194, 209, 217, 228, 245, 265, 291, 309, 320, 340, 346, 361, 390, 410, 432, 446, 460, 480, 486, 489, 530, 539, 559, 572, 584, 611, 616, 661, 688, 717, 736, 747, 789, 816, 855, 870, 876, 914, 922, 925, 931, 936, 939, 954, 958, 981, 990, 1009, 1015, 1029, 1059, 1069, 1099, 1101, 1130, 1140, 1141, 1152, 1156, 1164, 1188, 1231, 1240, 1257, 1269, 1278, 1285, 1298, 1308, 1316, 1325, 1333, 1338, 1352, 1356, 1375, 1396, 1397, 1402, 1420, 1436, 1442, 1468, 1479, 1491, 1492, 1496, 1499, 1504, 1506, 1642, 1647, 1684, 1752, 1795, 2681, 2956, 3028, 3033, 3036, 3040, 3042, 3049, 3065, 3090, 3095, 3098, 3100, 3124, 3135, 3152, 3179, 3194, 3227, 3241, 3769, 3777
Zero-point energy: 970.1 kJ/mol
Entropy at 298.15 K (vibrations below 60 cm^-1 counted as 60): 660.3 J/(mol K)
Rotational constants (GHz): 0.291, 0.161, 0.131

45
C=C(C)c1cc(CC(=O)[C@@H]2CC[C@@H](O)[C@H](S)C2)cc(C(=O)O)c1 C18H22O4S
C -2.5112 -2.7037 1.1617
C -2.3863 -2.5478 2.4854
C 0.2652 2.8838 1.4099
H 0.7184 5.1211 -0.8264
H 2.6030 1.5848 1.9660
H 1.7916 2.9169 -2.6354
C -1.4781 -2.2034 0.2243
C 1.9937 1.0711 1.2166
H -2.8301 -1.9582 -1.4385
C -0.8487 -1.3515 -1.9524
C 0.5220 1.3875 1.5256
H 3.4162 1.3948 -0.3976
C -0.1466 -2.0605 0.6229
C 0.4699 -1.2007 -1.5310
H -1.5462 -2.0311 2.9270
C -1.8154 -1.8551 -1.0869
H 0.8608 3.4300 2.1457
H 0.2795 1.0324 2.5273
C 2.2405 -1.3734 0.2682
C 2.2550 -0.4094 1.4453
H -3.1439 -2.9242 3.1578
C -1.1797 -0.9400 -3.3387
H 1.2001 -0.8148 -2.2294
H -3.4347 -4.1701 -0.1119
H 2.8749 -1.0032 -0.5366
H 0.1446 -2.3510 1.6246
H 0.0027 2.8835 -0.7172
H -4.3473 -3.7863 1.3560
H -4.3254 -2.6606 0.0033
C 2.0869 3.0788 -0.2901
H -0.7819 3.1137 1.6054
H 2.6432 -2.3178 0.6297
H -2.5539 -0.9135 -4.5926
O -0.4116 -0.3974 -4.0933
H 1.7719 1.0668 -0.9311
O -2.4494 -1.2293 -3.6866
O 0.3763 4.7844 0.0090
C 2.3659 1.5854 -0.1736
H -0.1203 0.8484 0.8237
C 0.6278 3.3968 0.0289
O 2.4113 -0.8262 2.5732
C -3.7214 -3.3697 0.5708
H 2.7131 3.6358 0.4126
S 2.5691 3.7380 -1.9153
C 0.8281 -1.5549 -0.2363